Calculated deprotonation enthalpies of Nc1nnc(NO)s1 (isolated molecules, 298.15 K, ±0.02 eV)

ion formed: atom, deprotonation enthalpy (eV)
- Nc1nnc([N-]O)s1: N, 14.828
- [NH-]c1nnc(NO)s1: N, 15.010
- Nc1nnc(N[O-])s1: O, 15.199